Conformers (calculated, gas phase, atoms numbered as in the SMILES, hydrogens last, from a machine-learned potential, ±0.004 eV):

**CC(=O)Oc1ccc2nc(C(C)(C)C)[nH]c2c1**

conformer: shape | energy above the lowest (eV)
1: C1-C2-O4-C5 -179°; C2-O4-C5-C6 130°; N9-C10-C11-C12 1° | 0.000
2: C1-C2-O4-C5 0°; C2-O4-C5-C6 -89°; N9-C10-C11-C12 176° | 0.145
3: C1-C2-O4-C5 0°; C2-O4-C5-C6 -87°; N9-C10-C11-C12 -120° | 0.151

**CC(=O)Oc1ccc2nc(C(C)=O)[nH]c2c1**

1: C1-C2-O4-C5 179°; C2-O4-C5-C6 -126°; N9-C10-C11-C12 1° | 0.000
2: C1-C2-O4-C5 0°; C2-O4-C5-C6 -90°; N9-C10-C11-C12 0° | 0.171
3: C1-C2-O4-C5 179°; C2-O4-C5-C6 -133°; N9-C10-C11-C12 179° | 0.353

**CC(=O)Oc1nc2ccc(C(C)(C)C)cc2[nH]1**

1: C1-C2-O4-C5 180°; C2-O4-C5-N6 -180°; C9-C10-C11-C12 -180°; hydrogen bond N17-H···O3 2.02 Å | 0.000
2: C1-C2-O4-C5 180°; C2-O4-C5-N6 177°; C9-C10-C11-C12 -119°; hydrogen bond N17-H···O3 2.03 Å | 0.020
3: C1-C2-O4-C5 -16°; C2-O4-C5-N6 -39°; C9-C10-C11-C12 -179° | 0.168